Reaction enthalpies from bond strengths (computed, isolated molecules, 298.15 K, bond dissociation enthalpies in kcal/mol, from a machine-learned potential, ±0.5 kcal/mol):

CSC1CCSC1C(C)=O + hydrogen chloride (Cl) -> acetyl chloride (CC(=O)Cl) + CSC1CCSC1: ΔH 2.8 kcal/mol
  broken: C-C in CSC1CCSC1C(C)=O 73.8, Cl-H in hydrogen chloride (Cl) 103.0
  formed: C-Cl in acetyl chloride (CC(=O)Cl) 84.2, C-H in CSC1CCSC1 89.8